Calculated positions (Å), a relaxed molecule. Atoms in the order of the SMILES, hydrogens last

# C=CC/C=N\COC(C)=O

atom,x (Å),y (Å),z (Å)
C1,2.542,0.191,-0.165
C2,2.512,0.453,1.140
C3,1.434,0.002,2.095
C4,0.569,-1.092,1.533
N5,-0.498,-0.966,0.855
C6,-0.980,0.364,0.579
O7,-2.022,0.289,-0.390
C8,-1.601,0.051,-1.649
C9,-2.765,-0.142,-2.572
O10,-0.441,0.002,-1.965
H11,3.348,0.569,-0.778
H12,1.769,-0.381,-0.662
H13,3.302,1.049,1.582
H14,0.826,0.864,2.383
H15,1.903,-0.362,3.011
H16,0.908,-2.111,1.704
H17,-0.194,1.022,0.206
H18,-1.456,0.791,1.459
H19,-3.488,0.658,-2.438
H20,-2.412,-0.171,-3.598
H21,-3.257,-1.081,-2.325

Bonds of each atom but hydrogen, with their lengths:
C1: C2 1.331, H11 1.081, H12 1.082
C2: C1 1.331, C3 1.509, H13 1.084
C3: C2 1.509, C4 1.504, H14 1.093, H15 1.092
C4: C3 1.504, N5 1.270, H16 1.087
N5: C4 1.270, C6 1.441
C6: N5 1.441, O7 1.425, H17 1.091, H18 1.088
O7: C6 1.425, C8 1.349
C8: O7 1.349, C9 1.498, O10 1.203
C9: C8 1.498, H19 1.087, H20 1.085, H21 1.088
O10: C8 1.203

Double bonds: C1=C2, C4=N5, C8=O10

C4=N5 Z: C3 and C6 on the same side